# Computed bond lengths and angles of C[C@H](C(=O)O)c1ncn[nH]1 (isolated molecules, atoms numbered as in the SMILES, hydrogens last)

| bond | length (Å) |
| --- | --- |
| C1-C2 | 1.539 |
| C2-C3 | 1.507 |
| C3=O4 | 1.207 |
| C3-O5 | 1.342 |
| C2-C6 | 1.494 |
| C6:N7 | 1.322 |
| N7:C8 | 1.360 |
| C8:N9 | 1.320 |
| N9:N10 | 1.351 |
| N10:C6 | 1.342 |

| angle | value (degrees) |
| --- | --- |
| C1-C2-C3 | 108.8 |
| C1-C2-C6 | 110.4 |
| C3-C2-C6 | 113.3 |
| C2-C3-O4 | 126.3 |
| C2-C3-O5 | 111.2 |
| O4-C3-O5 | 122.4 |
| C2-C6-N7 | 123.7 |
| C2-C6-N10 | 126.4 |
| N7-C6-N10 | 109.8 |
| C6-N7-C8 | 102.6 |
| N7-C8-N9 | 115.2 |
| C8-N9-N10 | 101.9 |
| N9-N10-C6 | 110.5 |